# Bonds broken and formed, calculated (isolated molecules, 298.15 K, bond dissociation enthalpies in kJ/mol, ±2 kJ/mol)

CNC(=O)C(N)[SiH3] + C (methane) → C[SiH3] + CNC(=O)CN; broken Si-C in CNC(=O)C(N)[SiH3] 282.7, C-H in C (methane) 438.0; formed Si-C in C[SiH3] 371.7, C-H in CNC(=O)CN 348.9; ΔH 720.7 - 720.6 = 0.1 kJ/mol

NCc1cccc(C=CCC(=O)O)c1 + OO (hydrogen peroxide) → O=C(O)O + NCc1cccc(C=CCO)c1; broken C-C in NCc1cccc(C=CCC(=O)O)c1 306.4, O-O in OO (hydrogen peroxide) 209.5; formed C-O in O=C(O)O 465.2, C-O in NCc1cccc(C=CCO)c1 313.4; ΔH 515.9 - 778.6 = -262.7 kJ/mol

ON=CC1NCCN1 + ClCl (chlorine) → Cl (hydrogen chloride) + ON=CC1(Cl)NCCN1; broken H-C in ON=CC1NCCN1 299.8, Cl-Cl in ClCl (chlorine) 242.0; formed H-Cl in Cl (hydrogen chloride) 431.1, C-Cl in ON=CC1(Cl)NCCN1 262.7; ΔH 541.8 - 693.8 = -152.0 kJ/mol